Effects of one substituent (computed, isolated molecules, 298.15 K, machine-learned potential, ±2 kJ/mol)

Bond dissociation enthalpy

substituent: molecule; product; bond dissociation enthalpy (kJ/mol)
aminomethyl: NCC(NC(=O)c1ccccc1)[N+](=O)[O-]; NCC(NC(=O)c1c[c]ccc1)[N+](=O)[O-] + [H]; 472.6
tert-butyl: CC(C)(C)C(NC(=O)c1ccccc1)[N+](=O)[O-]; CC(C)(C)C(NC(=O)c1c[c]ccc1)[N+](=O)[O-] + [H]; 472.7
dimethylamino: CN(C)C(NC(=O)c1ccccc1)[N+](=O)[O-]; CN(C)C(NC(=O)c1c[c]ccc1)[N+](=O)[O-] + [H]; 472.9
ethyl: CCC(NC(=O)c1ccccc1)[N+](=O)[O-]; CCC(NC(=O)c1c[c]ccc1)[N+](=O)[O-] + [H]; 473.0
cyclopropyl: O=C(NC(C1CC1)[N+](=O)[O-])c1ccccc1; O=C(NC(C1CC1)[N+](=O)[O-])c1c[c]ccc1 + [H]; 473.0
carbamoyl: NC(=O)C(NC(=O)c1ccccc1)[N+](=O)[O-]; NC(=O)C(NC(=O)c1c[c]ccc1)[N+](=O)[O-] + [H]; 473.1
hydroxymethyl: O=C(NC(CO)[N+](=O)[O-])c1ccccc1; O=C(NC(CO)[N+](=O)[O-])c1c[c]ccc1 + [H]; 473.2
acetyl: CC(=O)C(NC(=O)c1ccccc1)[N+](=O)[O-]; CC(=O)C(NC(=O)c1c[c]ccc1)[N+](=O)[O-] + [H]; 473.2
amino: NC(NC(=O)c1ccccc1)[N+](=O)[O-]; NC(NC(=O)c1c[c]ccc1)[N+](=O)[O-] + [H]; 473.2
methylthio: CSC(NC(=O)c1ccccc1)[N+](=O)[O-]; CSC(NC(=O)c1c[c]ccc1)[N+](=O)[O-] + [H]; 473.3
H: O=C(NC[N+](=O)[O-])c1ccccc1; O=C(NC[N+](=O)[O-])c1c[c]ccc1 + [H]; 473.3
mercapto: O=C(NC(S)[N+](=O)[O-])c1ccccc1; O=C(NC(S)[N+](=O)[O-])c1c[c]ccc1 + [H]; 473.5
acetoxy: CC(=O)OC(NC(=O)c1ccccc1)[N+](=O)[O-]; CC(=O)OC(NC(=O)c1c[c]ccc1)[N+](=O)[O-] + [H]; 473.6
formyl: O=CC(NC(=O)c1ccccc1)[N+](=O)[O-]; O=CC(NC(=O)c1c[c]ccc1)[N+](=O)[O-] + [H]; 473.7
methylsulfonyl: CS(=O)(=O)C(NC(=O)c1ccccc1)[N+](=O)[O-]; CS(=O)(=O)C(NC(=O)c1c[c]ccc1)[N+](=O)[O-] + [H]; 473.7
fluoro: O=C(NC(F)[N+](=O)[O-])c1ccccc1; O=C(NC(F)[N+](=O)[O-])c1c[c]ccc1 + [H]; 473.8
hydroxy: O=C(NC(O)[N+](=O)[O-])c1ccccc1; O=C(NC(O)[N+](=O)[O-])c1c[c]ccc1 + [H]; 473.9
trifluoromethyl: O=C(NC([N+](=O)[O-])C(F)(F)F)c1ccccc1; O=C(NC([N+](=O)[O-])C(F)(F)F)c1c[c]ccc1 + [H]; 474.0
nitro: O=C(NC([N+](=O)[O-])[N+](=O)[O-])c1ccccc1; O=C(NC([N+](=O)[O-])[N+](=O)[O-])c1c[c]ccc1 + [H]; 474.4
cyano: N#CC(NC(=O)c1ccccc1)[N+](=O)[O-]; N#CC(NC(=O)c1c[c]ccc1)[N+](=O)[O-] + [H]; 474.5

Deprotonation enthalpy

substituent: molecule; product; deprotonation enthalpy (kJ/mol)
formyl: CSCNC(=O)NCC=O; CSCNC(=O)N[CH-]C=O; 1428.4
nitro: CSCNC(=O)NC[N+](=O)[O-]; CSCNC(=O)N[CH-][N+](=O)[O-]; 1432.6
acetyl: CSCNC(=O)NCC(C)=O; CSCNC(=O)N[CH-]C(C)=O; 1467.3
cyano: CSCNC(=O)NCC#N; CSCNC(=O)N[CH-]C#N; 1469.0
methoxycarbonyl: COC(=O)CNC(=O)NCSC; COC(=O)[CH-]NC(=O)NCSC; 1472.1
carboxy: CSCNC(=O)NCC(=O)O; CSCNC(=O)N[CH-]C(=O)O; 1476.5
methylsulfonyl: CSCNC(=O)NCS(C)(=O)=O; CSCNC(=O)N[CH-]S(C)(=O)=O; 1487.4
carbamoyl: CSCNC(=O)NCC(N)=O; CSCNC(=O)N[CH-]C(N)=O; 1495.8